**Binding of pairs of molecules, calculated (isolated molecules, best geometry found, against the relaxed molecules far apart, from a machine-learned potential, ±0.1 kcal/mol)**

pair	energy gained on contact (kcal/mol)	closest contact
O=C1CC[C@@H]1[SiH3] with F	10.3	O···H 1.68 Å
[H][H] with CC(C)(C)C	0.4	H···H 2.82 Å
N with N	3.1	H···N 2.30 Å
[Br-] with CBr	10.2	Br···H 3.11 Å
O=[N+]([O-])/C=C/F with CF	2.8	H···F 2.25 Å
CN(C)/C=C/Br with COC	4.6	H···O 2.40 Å
CC(N)=O with CS(C)=O	13.1	H···O 1.84 Å
NC(=O)CS with Fc1ccccc1	5.3	H···F 2.40 Å
OB(O)[C@@H]1CO1 with C	1.7	O···H 2.67 Å
CC(=O)[SiH3] with c1cc[nH]c1	6.2	O···H 2.01 Å
C/C(O)=C/O with CC	1.4	H···H 2.46 Å
C=C[SiH2]OCCl with Cc1ccccc1	5.3	O···H 2.65 Å

16
O=C1CC[C@@H]1[SiH3] and F, energy gained on contact 10.3 kcal/mol
O 1.2221 1.6032 0.7904
C 0.9083 0.5242 0.3446
C 1.6846 -0.5688 -0.3661
C 0.4907 -1.5141 -0.0641
C -0.3636 -0.2861 0.3887
Si -1.6179 0.2534 -0.9084
H 1.8080 -0.3454 -1.4253
H 2.6517 -0.8088 0.0679
H 0.6987 -2.1968 0.7546
H 0.1106 -2.0772 -0.9129
H -0.8479 -0.3203 1.3647
H -0.9115 0.3051 -2.2059
H -2.1877 1.5693 -0.5865
H -2.6732 -0.7738 -0.9802
F -0.8956 2.3961 2.0864
H -0.0771 2.2398 1.6522

19
[H][H] and CC(C)(C)C, energy gained on contact 0.4 kcal/mol
H 0.5500 -1.6757 -2.9563
H 0.7222 -2.0945 -3.5442
C 1.2959 -0.0051 -0.2498
C -0.0748 0.2218 0.3825
C -1.1504 -0.4129 -0.4949
C -0.3371 1.7203 0.5054
C -0.1075 -0.4153 1.7690
H 1.5056 -1.0711 -0.3515
H 2.0846 0.4370 0.3605
H 1.3457 0.4449 -1.2426
H -2.1418 -0.2663 -0.0638
H -0.9836 -1.4862 -0.5996
H -1.1485 0.0284 -1.4929
H 0.4206 2.1977 1.1286
H -0.3200 2.2004 -0.4742
H -1.3125 1.9081 0.9565
H 0.0764 -1.4891 1.7091
H 0.6542 0.0223 2.4157
H -1.0791 -0.2651 2.2423

8
N and N, energy gained on contact 3.1 kcal/mol
N -0.5330 0.2927 -1.6194
H -0.4748 1.2458 -1.9515
H -1.4668 -0.0292 -1.8351
H -0.4530 0.3229 -0.6087
N 0.5348 -0.3030 1.3687
H 1.0900 0.2577 2.0008
H 0.1243 -1.0436 1.9213
H 1.1785 -0.7433 0.7240